**Calculated bonds broken and formed (isolated molecules, 298.15 K, bond dissociation enthalpies in kJ/mol, from a machine-learned potential, ±2 kJ/mol)**

C=CC1C=CCCC1 + hydrogen sulfide, S → SC1C=CCCC1 + ethylene, C=C; broken C-C in C=CC1C=CCCC1 353, S-H in hydrogen sulfide, S 380; formed C-S in SC1C=CCCC1 249, C-H in ethylene, C=C 462; ΔH 733 - 711 = 22 kJ/mol